Isomers (calculated, gas phase, 298.15 K):

C13H12F3N (±3 kJ/mol)

isomer,ΔH relative to the lowest isomer listed (kJ/mol)
C=C(C)[C@H](C#N)Cc1ccc(C(F)(F)F)cc1,0
FC(F)(F)c1ccc(/N=C/C=C/C2CC2)cc1,106

C13H25N3 (±1.1 kJ/mol)

isomer,ΔH relative to the lowest isomer listed (kJ/mol)
CN([C@H]1CCNC1)[C@H]1N[C@@H]2CCCCC[C@@H]21,0
CN([C@H]1CCNC1)[C@@H]1N[C@H]2CCCCC[C@H]21,3
CN([C@H]1CCNC1)[C@H]1N[C@H]2CCCCC[C@@H]12,9
CN([C@H]1CCNC1)[C@@H]1N[C@H]2CCCCC[C@@H]21,23

C6H5ClF2N4O4S (±1.2 kJ/mol)

isomer,ΔH relative to the lowest isomer listed (kJ/mol)
CS(=O)(=O)c1nnnn1/C(=C\Cl)C(=O)OC(F)F,0
CS(=O)(=O)c1nnnn1/C(=C/Cl)C(=O)OC(F)F,12

C10H9ClN2 (±1 kJ/mol)

isomer,ΔH relative to the lowest isomer listed (kJ/mol)
C/N=C(\C#N)Cc1ccc(Cl)cc1,0
C/N=C(/C#N)Cc1ccc(Cl)cc1,17

C9H16O (±0.8 kJ/mol)

isomer,ΔH relative to the lowest isomer listed (kJ/mol)
C=C(C)[C@H]1O[C@@H]1C(C)(C)C,0
C=C(C)[C@H]1O[C@H]1C(C)(C)C,15

C9H14F3N5O (±1.2 kJ/mol)

isomer,ΔH relative to the lowest isomer listed (kJ/mol)
C[C@H](N1CNCC[C@@H]1OC(F)(F)F)n1nccn1,0
C[C@H](N1CNCC[C@H]1OC(F)(F)F)n1nccn1,0

C12H13NO (±1 kJ/mol)

isomer,ΔH relative to the lowest isomer listed (kJ/mol)
C=C(/C=C/c1ccncc1)CC(C)=O,0
C=C(/C=C\c1ccncc1)CC(C)=O,19

C8H13NO2 (±0.9 kJ/mol)

isomer,ΔH relative to the lowest isomer listed (kJ/mol)
C=C[C@H]1C[C@@H](NC(C)=O)CO1,0
C=C[C@H]1C[C@H](NC(C)=O)CO1,3